# Conformers (computed, isolated molecules, atoms numbered as in the SMILES, hydrogens last, ±0.1 kcal/mol)

## C=C[C@@H]1C[C@@H](F)[C@@H](Br)ON(C)[C@H]1C(C)(C)C(F)F

conformer,shape,relative energy (kcal/mol)
1,C1-C2-C3-C4 -108°; N10-C12-C13-C14 -170°; C12-C13-C16-F17 -171°,0.00
2,C1-C2-C3-C4 92°; N10-C12-C13-C14 -71°; C12-C13-C16-F17 67°,2.35
3,C1-C2-C3-C4 -101°; N10-C12-C13-C14 178°; C12-C13-C16-F17 171°,3.10
4,C1-C2-C3-C4 122°; N10-C12-C13-C14 67°; C12-C13-C16-F17 -171°,4.05
5,C1-C2-C3-C4 -97°; N10-C12-C13-C14 -69°; C12-C13-C16-F17 176°,4.50

## C=C[C@@H]1C[C@@H](F)[C@H](Br)ON(C)[C@@H]1C(C)(C)C(F)F

conformer,shape,relative energy (kcal/mol)
1,C1-C2-C3-C4 -128°; N10-C12-C13-C14 -87°; C12-C13-C16-F17 -177°,0.00
2,C1-C2-C3-C4 -13°; N10-C12-C13-C14 -166°; C12-C13-C16-F17 176°,0.40
3,C1-C2-C3-C4 -8°; N10-C12-C13-C14 -176°; C12-C13-C16-F17 46°,0.91
4,C1-C2-C3-C4 6°; N10-C12-C13-C14 159°; C12-C13-C16-F17 173°,1.60
5,C1-C2-C3-C4 -137°; N10-C12-C13-C14 -176°; C12-C13-C16-F17 47°,1.96

## C=C[C@@H]1C[C@H](F)[C@@H](Br)ON(C)[C@H]1C(C)(C)C(F)F

conformer,shape,relative energy (kcal/mol)
1,C1-C2-C3-C4 -114°; N10-C12-C13-C14 81°; C12-C13-C16-F17 54°,0.00
2,C1-C2-C3-C4 -108°; N10-C12-C13-C14 -42°; C12-C13-C16-F17 -173°,0.01
3,C1-C2-C3-C4 86°; N10-C12-C13-C14 -70°; C12-C13-C16-F17 -178°,0.02
4,C1-C2-C3-C4 -99°; N10-C12-C13-C14 -73°; C12-C13-C16-F17 -79°,1.19
5,C1-C2-C3-C4 136°; N10-C12-C13-C14 -158°; C12-C13-C16-F17 -58°,1.79

## N#CCc1cc(C(=O)O)[nH]n1

conformer,shape,relative energy (kcal/mol)
1,C2-C3-C4-C5 -7°; C5-C6-C7-O8 180°; C6-C7-O9-H15 -180°,0.00
2,C2-C3-C4-C5 18°; C5-C6-C7-O8 1°; C6-C7-O9-H15 -180°,1.17
3,C2-C3-C4-C5 1°; C5-C6-C7-O8 -180°; C6-C7-O9-H15 0°,4.52

## N#Cc1ccc(-c2ccc(C3CC3)o2)cc1

conformer,shape,relative energy (kcal/mol)
1,C5-C6-C7-C8 -1°; C9-C10-C11-C12 145°,0.00
2,C5-C6-C7-C8 -3°; C9-C10-C11-C12 -88°,0.61
3,C5-C6-C7-C8 0°; C9-C10-C11-C12 -35°,1.32

## CC(C)c1cc(=O)c2ccccc2o1

conformer,shape,relative energy (kcal/mol)
1,C1-C2-C4-C5 118°,0.00
2,C1-C2-C4-C5 -11°,0.13